## Calculated enthalpies of isomers (isolated molecules, 298.15 K)

### C6H11OP (±0.18 kcal/mol)

{"isomer": "C/C(=C/C=O)P(C)C", "enthalpy_above_the_lowest_of_these_kcal_per_mol": 0.0}
{"isomer": "C/C(=C\\C=O)P(C)C", "enthalpy_above_the_lowest_of_these_kcal_per_mol": 0.0}

### C10H11NO2 (±0.2 kcal/mol)

{"isomer": "C(=N\\C[C@@H]1CO1)/Oc1ccccc1", "enthalpy_above_the_lowest_of_these_kcal_per_mol": 0.0}
{"isomer": "C(=N/C[C@@H]1CO1)/Oc1ccccc1", "enthalpy_above_the_lowest_of_these_kcal_per_mol": 0.9}

### C9H14N2O2 (±0.2 kcal/mol)

{"isomer": "NC[C@@H](O)[C@@H](O)c1ccc(N)cc1", "enthalpy_above_the_lowest_of_these_kcal_per_mol": 0.0}
{"isomer": "NC[C@@H](O)[C@H](O)c1ccc(N)cc1", "enthalpy_above_the_lowest_of_these_kcal_per_mol": 0.5}

### C7H16O2Si (±0.2 kcal/mol)

{"isomer": "CO/C=C/[C@@H](O)[Si](C)(C)C", "enthalpy_above_the_lowest_of_these_kcal_per_mol": 0.0}
{"isomer": "CO/C=C\\[C@@H](O)[Si](C)(C)C", "enthalpy_above_the_lowest_of_these_kcal_per_mol": 1.4}

### C7H12O2Si (±0.5 kcal/mol)

{"isomer": "C=C/C=C(\\[SiH3])C(=O)CCO", "enthalpy_above_the_lowest_of_these_kcal_per_mol": 0.0}
{"isomer": "O=C(/C=C\\[SiH3])OCC1CC1", "enthalpy_above_the_lowest_of_these_kcal_per_mol": 1.8}
{"isomer": "C#CC[C@@H](O)CC(=O)C[SiH3]", "enthalpy_above_the_lowest_of_these_kcal_per_mol": 12.0}

### C11H12F3NO2 (±0.3 kcal/mol)

{"isomer": "C[C@@H]1COc2cncc(O)c2[C@@H](C(F)(F)F)C1", "enthalpy_above_the_lowest_of_these_kcal_per_mol": 0.0}
{"isomer": "C[C@@H]1COc2cncc(O)c2[C@H](C(F)(F)F)C1", "enthalpy_above_the_lowest_of_these_kcal_per_mol": 1.6}